Computed conformers (isolated molecules, atoms numbered as in the SMILES, hydrogens last, ±0.4 kJ/mol)

C#C[C@@H]1CNCC[C@@H]1/N=N/[C@@H]1NC[C@H]2[C@@H]1CCN[C@H]2C(C)=O:

conformer,shape,relative energy (kJ/mol)
1,C7-C8-N9-N10 105°; N9-N10-C11-N12 0°; N18-C19-C20-C21 170°; C2 on C3 equatorial; N9 on C8 axial; C13 on C14 axial; C11 on C15 equatorial; C20 on C19 equatorial,0.0
2,C7-C8-N9-N10 127°; N9-N10-C11-N12 -113°; N18-C19-C20-C21 171°; C2 on C3 equatorial; N9 on C8 axial; C13 on C14 axial; C11 on C15 equatorial; C20 on C19 equatorial,7.8
3,C7-C8-N9-N10 127°; N9-N10-C11-N12 -112°; N18-C19-C20-C21 21°; C2 on C3 equatorial; N9 on C8 axial; C13 on C14 axial; C11 on C15 equatorial; C20 on C19 equatorial,11.5
4,C7-C8-N9-N10 3°; N9-N10-C11-N12 -143°; N18-C19-C20-C21 19°; C2 on C3 equatorial; N9 on C8 axial; C13 on C14 axial; C11 on C15 equatorial; C20 on C19 equatorial,20.9
5,C7-C8-N9-N10 102°; N9-N10-C11-N12 -2°; N18-C19-C20-C21 -156°,23.9

C#C[C@@H]1CNCC[C@@H]1/N=N/[C@H]1NC[C@@H]2[C@@H]1CCN[C@H]2C(C)=O:

conformer,shape,relative energy (kJ/mol)
1,C7-C8-N9-N10 114°; N9-N10-C11-N12 1°; N18-C19-C20-C21 -144°; C2 on C3 axial; N9 on C8 equatorial; C13 on C14 equatorial; C11 on C15 equatorial; C20 on C19 equatorial,0.0
2,C7-C8-N9-N10 146°; N9-N10-C11-N12 148°; N18-C19-C20-C21 -64°; C2 on C3 axial; N9 on C8 equatorial; C13 on C14 equatorial; C11 on C15 equatorial; C20 on C19 equatorial,5.2
3,C7-C8-N9-N10 124°; N9-N10-C11-N12 146°; N18-C19-C20-C21 23°; C2 on C3 equatorial; N9 on C8 axial; C13 on C14 equatorial; C11 on C15 equatorial; C20 on C19 equatorial,5.8
4,C7-C8-N9-N10 111°; N9-N10-C11-N12 0°; N18-C19-C20-C21 -54°; C2 on C3 equatorial; N9 on C8 axial; C13 on C14 equatorial; C11 on C15 equatorial; C20 on C19 equatorial,6.9
5,C7-C8-N9-N10 143°; N9-N10-C11-N12 146°; N18-C19-C20-C21 25°; C2 on C3 axial; N9 on C8 equatorial; C13 on C14 equatorial; C11 on C15 equatorial; C20 on C19 equatorial,7.7

C=C[C@@H](S/C=C/Oc1ccccc1)[C@@H]1CO1:

conformer,shape,relative energy (kJ/mol)
1,C1-C2-C3-S4 -125°; C2-C3-S4-C5 68°; C3-S4-C5-C6 -94°; C5-C6-O7-C8 -153°; C6-O7-C8-C9 -149°,0.0
2,C1-C2-C3-S4 110°; C2-C3-S4-C5 -65°; C3-S4-C5-C6 -122°; C5-C6-O7-C8 -151°; C6-O7-C8-C9 28°,1.5
3,C1-C2-C3-S4 112°; C2-C3-S4-C5 -57°; C3-S4-C5-C6 -112°; C5-C6-O7-C8 159°; C6-O7-C8-C9 -29°,2.3
4,C1-C2-C3-S4 117°; C2-C3-S4-C5 64°; C3-S4-C5-C6 -105°; C5-C6-O7-C8 159°; C6-O7-C8-C9 151°,5.6
5,C1-C2-C3-S4 117°; C2-C3-S4-C5 60°; C3-S4-C5-C6 111°; C5-C6-O7-C8 -157°; C6-O7-C8-C9 33°,6.1

C=C[C@@H](S/C=C/Oc1ccccc1)[C@H]1CO1:

conformer,shape,relative energy (kJ/mol)
1,C1-C2-C3-S4 111°; C2-C3-S4-C5 172°; C3-S4-C5-C6 109°; C5-C6-O7-C8 7°; C6-O7-C8-C9 63°,0.0
2,C1-C2-C3-S4 106°; C2-C3-S4-C5 -75°; C3-S4-C5-C6 102°; C5-C6-O7-C8 153°; C6-O7-C8-C9 -28°,0.7
3,C1-C2-C3-S4 117°; C2-C3-S4-C5 -176°; C3-S4-C5-C6 115°; C5-C6-O7-C8 -157°; C6-O7-C8-C9 32°,2.8
4,C1-C2-C3-S4 114°; C2-C3-S4-C5 64°; C3-S4-C5-C6 110°; C5-C6-O7-C8 156°; C6-O7-C8-C9 154°,3.3
5,C1-C2-C3-S4 113°; C2-C3-S4-C5 56°; C3-S4-C5-C6 104°; C5-C6-O7-C8 -157°; C6-O7-C8-C9 29°,4.6